Enthalpies of isomers (computed, isolated molecules, 298.15 K)

C6H9NO5 (±0.01 eV)

isomer                            enthalpy above the lowest of these (eV)
O=C(O)C[C@@H](N[C@H]1CO1)C(=O)O   0.077
O=C(O)C[C@@H](N[C@@H]1CO1)C(=O)O  0.000

C6H10NO4P (±0.01 eV)

isomer                   enthalpy above the lowest of these (eV)
CP(C)/C=N\OC(=O)CC(=O)O  0.016
CP(C)/C=N/OC(=O)CC(=O)O  0.000

C8H13N5O4S (±0.03 eV)

isomer                                       enthalpy above the lowest of these (eV)
CN(C(=O)Nc1onnc1N(O)CCO)[C@@H]1CS1           2.314
COC(=O)c1nc(NOC(C)C)n(/C(S)=N/O)n1           1.758
O=S(=O)(NCO)[C@@]1(/N=C/c2ncno2)CCCN1        0.266
CC(=O)n1nnc(NS(=O)(=O)[C@@H]2CCCCO2)n1       0.087
CC(C)(NN)c1snc(C(=O)OC(N)=O)c1NO             0.006
NS(=O)(=O)[C@@H]1COCN[C@H]1[C@H](O)c1cnncn1  0.000

C12H16F2N6O3S (±0.015 eV)

isomer                                                        enthalpy above the lowest of these (eV)
CC[C@@H]1[C@@H](NCn2nc(F)c(/C=N\O)c2F)C[C@]1(C#N)S(N)(=O)=O   0.221
CC[C@@H]1[C@@H](NCn2nc(F)c(/C=N/O)c2F)C[C@]1(C#N)S(N)(=O)=O   0.150
CC[C@@H]1[C@@H](NCn2nc(F)c(/C=N/O)c2F)C[C@@]1(C#N)S(N)(=O)=O  0.103
CC[C@@H]1[C@@H](NCn2nc(F)c(/C=N\O)c2F)C[C@@]1(C#N)S(N)(=O)=O  0.000

C7H14ClNO (±0.02 eV)

isomer                      enthalpy above the lowest of these (eV)
CC(C)(C)/C(CCCl)=N/O        1.092
CO[C@@]1(Cl)CC[C@@H](C)NC1  0.000

C8H10N2O2S2 (±0.03 eV)

isomer                  enthalpy above the lowest of these (eV)
C=Cc1c(SCNO)csc1C(N)=O  1.474
O=C(NC1CCC1)Sc1csnc1O   0.000

C9H8ClF2NO (±0.01 eV)

isomer                      enthalpy above the lowest of these (eV)
Cc1ccc(/C=N\O)c(Cl)c1C(F)F  0.101
Cc1ccc(/C=N/O)c(Cl)c1C(F)F  0.000

C10H12N8O3 (±0.013 eV)

isomer                                        enthalpy above the lowest of these (eV)
N[C@@H](C(=O)N[C@H]1CCc2nncnc21)c1nnc(NO)o1   0.001
N[C@@H](C(=O)N[C@@H]1CCc2nncnc21)c1nnc(NO)o1  0.000